A molecule relaxed and distorted, calculated positions (bohr). Atoms in the order of the SMILES, hydrogens last

## CS[C@H](C=O)/C=C\O

0.1421 hartree higher:
Positions:
C1 -2.150 2.646 -1.838
S2 -4.102 -0.381 -0.716
C3 -1.146 -1.567 1.008
C4 -0.815 -0.293 3.317
O5 0.665 1.187 3.569
C6 1.202 -2.367 -0.993
C7 3.004 -1.107 -1.309
O8 4.337 0.870 -0.132
H9 -3.521 3.644 -2.909
H10 -1.636 3.910 0.194
H11 -0.424 2.320 -2.853
H12 -1.969 -3.425 1.409
H13 -2.245 -0.554 4.719
H14 0.723 -4.026 -2.310
H15 4.360 -1.589 -2.884
H16 3.172 1.582 1.372

Relaxed:
Positions:
C1 -2.129 2.650 -1.608
S2 -3.754 -0.151 -0.580
C3 -1.091 -1.865 0.877
C4 -0.745 -0.351 3.245
O5 0.845 1.269 3.598
C6 1.036 -2.365 -0.907
C7 3.193 -1.100 -1.334
O8 4.135 0.952 -0.183
H9 -3.512 3.760 -2.642
H10 -1.432 3.744 -0.010
H11 -0.576 2.146 -2.855
H12 -1.978 -3.645 1.421
H13 -2.201 -0.698 4.685
H14 0.717 -3.959 -2.144
H15 4.432 -1.766 -2.818
H16 3.058 1.376 1.255